Conformers, computed (isolated molecules, atoms numbered as in the SMILES, hydrogens last, from a machine-learned potential, ±0.1 kcal/mol)

C[Si](C)(C)c1cccc(NC(=O)Nc2ccc3nccnc3c2)c1

conformer,shape,energy above the lowest (kcal/mol)
1,C1-Si2-C5-C6 -121°; C8-C9-N10-C11 -130°; C9-N10-C11-O12 -179°; N10-C11-N13-C14 -173°; C11-N13-C14-C15 1°,0.00
2,C1-Si2-C5-C6 127°; C8-C9-N10-C11 -120°; C9-N10-C11-O12 171°; N10-C11-N13-C14 -178°; C11-N13-C14-C15 -180°,0.31
3,C1-Si2-C5-C6 -115°; C8-C9-N10-C11 -172°; C9-N10-C11-O12 3°; N10-C11-N13-C14 8°; C11-N13-C14-C15 -145°,1.15
4,C1-Si2-C5-C6 1°; C8-C9-N10-C11 174°; C9-N10-C11-O12 1°; N10-C11-N13-C14 180°; C11-N13-C14-C15 -8°,1.38
5,C1-Si2-C5-C6 -176°; C8-C9-N10-C11 10°; C9-N10-C11-O12 -1°; N10-C11-N13-C14 179°; C11-N13-C14-C15 18°,1.39

CO[C@H](c1ccccn1)[C@H]1CC[C@H](CN)C[C@](N)(NN)C1

conformer,shape,energy above the lowest (kcal/mol)
1,C1-O2-C3-C4 -71°; O2-C3-C4-C5 -45°; O2-C3-C10-C11 172°; C12-C13-C14-N15 -63°; C13-C14-N15-H38 172°,0.00
2,C1-O2-C3-C4 -71°; O2-C3-C4-C5 -44°; O2-C3-C10-C11 174°; C12-C13-C14-N15 60°; C13-C14-N15-H38 164°,3.58
3,C1-O2-C3-C4 -78°; O2-C3-C4-C5 -21°; O2-C3-C10-C11 -64°; C12-C13-C14-N15 60°; C13-C14-N15-H38 -177°,4.21
4,C1-O2-C3-C4 65°; O2-C3-C4-C5 81°; O2-C3-C10-C11 -170°; C12-C13-C14-N15 62°; C13-C14-N15-H38 -64°,4.90
5,C1-O2-C3-C4 -71°; O2-C3-C4-C5 -34°; O2-C3-C10-C11 63°; C12-C13-C14-N15 -66°; C13-C14-N15-H38 -169°,4.95

CO[C@H](c1ccccn1)[C@H]1CC[C@H](CN)C[C@@](N)(NN)C1

conformer,shape,energy above the lowest (kcal/mol)
1,C1-O2-C3-C4 -70°; O2-C3-C4-C5 -46°; O2-C3-C10-C11 175°; C12-C13-C14-N15 63°; C13-C14-N15-H38 -64°; hydrogen bond N20-H···N18 2.22 Å,0.00
2,C1-O2-C3-C4 -77°; O2-C3-C4-C5 -22°; O2-C3-C10-C11 -69°; C12-C13-C14-N15 175°; C13-C14-N15-H38 -63°,0.47
3,C1-O2-C3-C4 -70°; O2-C3-C4-C5 -48°; O2-C3-C10-C11 -180°; C12-C13-C14-N15 63°; C13-C14-N15-H38 -76°,2.07
4,C1-O2-C3-C4 -78°; O2-C3-C4-C5 -19°; O2-C3-C10-C11 -69°; C12-C13-C14-N15 62°; C13-C14-N15-H38 -77°,3.04
5,C1-O2-C3-C4 -70°; O2-C3-C4-C5 -48°; O2-C3-C10-C11 178°; C12-C13-C14-N15 63°; C13-C14-N15-H38 -171°,3.29